Conformers, calculated (isolated molecules, atoms numbered as in the SMILES, hydrogens last, ±0.4 kJ/mol):

O=C(O[C@@H]1CCCO1)[C@@H]1SCC[C@H]2CC[C@@H]21

conformer: shape | relative energy (kJ/mol)
1: O1-C2-O3-C4 -4°; C2-O3-C4-C5 -83°; O1-C2-C9-S10 83°; C2 on C9 axial; C14 on C13 equatorial; C15 on C16 equatorial | 0.00
2: O1-C2-O3-C4 8°; C2-O3-C4-C5 -164°; O1-C2-C9-S10 39°; C2 on C9 axial; C14 on C13 equatorial; C15 on C16 equatorial | 1.30
3: O1-C2-O3-C4 -4°; C2-O3-C4-C5 -78°; O1-C2-C9-S10 84°; C2 on C9 axial; C14 on C13 equatorial; C15 on C16 equatorial | 1.87
4: O1-C2-O3-C4 1°; C2-O3-C4-C5 -80°; O1-C2-C9-S10 53°; C2 on C9 axial; C14 on C13 equatorial; C15 on C16 equatorial | 3.59
5: O1-C2-O3-C4 1°; C2-O3-C4-C5 -81°; O1-C2-C9-S10 -124°; C2 on C9 axial; C14 on C13 equatorial; C15 on C16 equatorial | 3.91

O=C(O[C@@H]1CCCO1)[C@@H]1SCC[C@H]2CC[C@H]21

1: O1-C2-O3-C4 -5°; C2-O3-C4-C5 -80°; O1-C2-C9-S10 92° | 0.00
2: O1-C2-O3-C4 -5°; C2-O3-C4-C5 -77°; O1-C2-C9-S10 89° | 2.06
3: O1-C2-O3-C4 1°; C2-O3-C4-C5 -163°; O1-C2-C9-S10 87° | 2.38
4: O1-C2-O3-C4 -6°; C2-O3-C4-C5 -80°; O1-C2-C9-S10 102° | 8.56
5: O1-C2-O3-C4 -4°; C2-O3-C4-C5 -82°; O1-C2-C9-S10 112° | 11.50

O=C(O[C@@H]1CCCO1)[C@H]1SCC[C@@H]2CC[C@H]21

1: O1-C2-O3-C4 14°; C2-O3-C4-C5 -174°; O1-C2-C9-S10 -98°; C2 on C9 axial; C14 on C13 equatorial; C15 on C16 equatorial | 0.00
2: O1-C2-O3-C4 0°; C2-O3-C4-C5 -83°; O1-C2-C9-S10 132°; C2 on C9 axial; C14 on C13 equatorial; C15 on C16 equatorial | 0.89
3: O1-C2-O3-C4 -3°; C2-O3-C4-C5 -82°; O1-C2-C9-S10 125°; C2 on C9 axial; C14 on C13 equatorial; C15 on C16 equatorial | 0.91
4: O1-C2-O3-C4 8°; C2-O3-C4-C5 -163°; O1-C2-C9-S10 142°; C2 on C9 axial; C14 on C13 equatorial; C15 on C16 equatorial | 1.33
5: O1-C2-O3-C4 0°; C2-O3-C4-C5 -78°; O1-C2-C9-S10 140°; C2 on C9 axial; C14 on C13 equatorial; C15 on C16 equatorial | 3.74